# Tautomers, computed (isolated molecules, 298.15 K, ±0.02 eV)

tautomer A: tautomer B, ΔH (A to B) (eV), ΔG (A to B) (eV), B at equilibrium (%)
CC#CNC(=S)NOC(F)(F)F: CC#CNC(S)=NOC(F)(F)F, 0.074, 0.051, 12
CC#CNC(=S)NOC(F)(F)F: CC#CN=C(S)NOC(F)(F)F, 0.169, 0.173, <1